Computed conformers of CS/C=C/[C@H](O)c1ccco1 (isolated molecules, atoms numbered as in the SMILES, hydrogens last, ±0.4 kJ/mol)

conformer,shape,relative energy (kJ/mol)
1,C1-S2-C3-C4 178°; C3-C4-C5-O6 7°; C4-C5-O6-H18 -174°; C4-C5-C7-C8 14°,0.0
2,C1-S2-C3-C4 -150°; C3-C4-C5-O6 -130°; C4-C5-O6-H18 -165°; C4-C5-C7-C8 -11°,1.1
3,C1-S2-C3-C4 -148°; C3-C4-C5-O6 -127°; C4-C5-O6-H18 -165°; C4-C5-C7-C8 -8°,1.1
4,C1-S2-C3-C4 -158°; C3-C4-C5-O6 -124°; C4-C5-O6-H18 46°; C4-C5-C7-C8 107°,2.1
5,C1-S2-C3-C4 154°; C3-C4-C5-O6 -117°; C4-C5-O6-H18 46°; C4-C5-C7-C8 110°,2.2